# Bond strengths, computed (gas phase, 298.15 K, machine-learned potential, ±2 kJ/mol)

## NC1CCC(=O)C(c2ccccc2)C1

bond,radicals formed,bond dissociation enthalpy (kJ/mol)
C-H,NC1CCC(=O)C(c2cc[c]cc2)C1 + [H],472
C-H,NC1CCC(=O)C(c2c[c]ccc2)C1 + [H],471
C-H,NC1CCC(=O)C(c2[c]cccc2)C1 + [H],470
N-H,[NH]C1CCC(=O)C(c2ccccc2)C1 + [H],424
C-H,NC1[CH]CC(=O)C(c2ccccc2)C1 + [H],417
C-H,NC1[CH]C(c2ccccc2)C(=O)CC1 + [H],416
C-C,NC1C[CH]C(=O)CC1 + [c]1ccccc1,389
C-H,NC1C[CH]C(=O)C(c2ccccc2)C1 + [H],385
C-H,N[C]1CCC(=O)C(c2ccccc2)C1 + [H],383
C-N,[NH2] + O=C1CC[CH]CC1c1ccccc1,363
C-H,NC1CCC(=O)[C](c2ccccc2)C1 + [H],350

## NC1CCC(=O)CC1

bond,radicals formed,bond dissociation enthalpy (kJ/mol)
N-H,[NH]C1CCC(=O)CC1 + [H],423
C-H,NC1[CH]CC(=O)CC1 + [H],416
C-H,NC1C[CH]C(=O)CC1 + [H],382
C-H,N[C]1CCC(=O)CC1 + [H],382
C-N,[NH2] + O=C1CC[CH]CC1,363

## NC1CCCCC1=O

bond,radicals formed,bond dissociation enthalpy (kJ/mol)
N-H,[NH]C1CCCCC1=O + [H],421
C-H,NC1C[CH]CCC1=O + [H],415
C-H,NC1[CH]CCCC1=O + [H],414
C-H,NC1CC[CH]CC1=O + [H],414
C-H,NC1CCC[CH]C1=O + [H],385
C-N,[NH2] + O=C1[CH]CCCC1,331
C-H,N[C]1CCCCC1=O + [H],313

## NCC1CC(C(=O)O)CCC1=O

bond,radicals formed,bond dissociation enthalpy (kJ/mol)
C-O,NCC1CC([C]=O)CCC1=O + [OH],456
O-H,NCC1CC(C([O])=O)CCC1=O + [H],456
N-H,[NH]CC1CC(C(=O)O)CCC1=O + [H],420
C-H,NCC1[CH]C(C(=O)O)CCC1=O + [H],417
C-H,NCC1CC(C(=O)O)[CH]CC1=O + [H],417
C-H,N[CH]C1CC(C(=O)O)CCC1=O + [H],387
C-H,NCC1CC(C(=O)O)C[CH]C1=O + [H],384
C-C,NCC1C[CH]CCC1=O + O=[C]O,383
C-H,NCC1C[C](C(=O)O)CCC1=O + [H],381
C-H,NC[C]1CC(C(=O)O)CCC1=O + [H],378
C-N,[NH2] + [CH2]C1CC(C(=O)O)CCC1=O,365
C-C,[CH2]N + O=C1[CH]CC(C(=O)O)CC1,315

## NCC1CC(C(F)(F)F)CCC1=O

bond,radicals formed,bond dissociation enthalpy (kJ/mol)
C-F,NCC1CC([C](F)F)CCC1=O + [F],535
N-H,[NH]CC1CC(C(F)(F)F)CCC1=O + [H],425
C-C,NCC1C[CH]CCC1=O + F[C](F)F,419
C-H,NCC1[CH]C(C(F)(F)F)CCC1=O + [H],418
C-H,NCC1CC(C(F)(F)F)[CH]CC1=O + [H],417
C-H,NCC1C[C](C(F)(F)F)CCC1=O + [H],417
C-H,N[CH]C1CC(C(F)(F)F)CCC1=O + [H],386
C-H,NCC1CC(C(F)(F)F)C[CH]C1=O + [H],384
C-H,NC[C]1CC(C(F)(F)F)CCC1=O + [H],376
C-N,[NH2] + [CH2]C1CC(C(F)(F)F)CCC1=O,366
C-C,[CH2]N + O=C1[CH]CC(C(F)(F)F)CC1,315

## NCC1CC(C(N)=O)CCC1=O

bond,radicals formed,bond dissociation enthalpy (kJ/mol)
N-H,[NH]C(=O)C1CCC(=O)C(CN)C1 + [H],468
N-H,[NH]CC1CC(C(N)=O)CCC1=O + [H],425
C-H,NCC1[CH]C(C(N)=O)CCC1=O + [H],413
C-N,NCC1CC([C]=O)CCC1=O + [NH2],411
C-H,NCC1CC(C(N)=O)[CH]CC1=O + [H],410
C-H,N[CH]C1CC(C(N)=O)CCC1=O + [H],389
C-H,NCC1C[C](C(N)=O)CCC1=O + [H],388
C-H,NCC1CC(C(N)=O)C[CH]C1=O + [H],384
C-H,NC[C]1CC(C(N)=O)CCC1=O + [H],376
C-N,[NH2] + [CH2]C1CC(C(N)=O)CCC1=O,366
C-C,NCC1C[CH]CCC1=O + N[C]=O,360
C-C,[CH2]N + NC(=O)C1C[CH]C(=O)CC1,323